## Calculated geometry and vibrations (isolated molecules, Å, at the energy minimum)

### C=C/C=C\c1nnn(C(F)(F)F)c1O[C@@H](C)S, C9H10F3N3OS

Vibrational wavenumbers, cm⁻¹: 28, 32, 44, 58, 70, 86, 101, 150, 178, 199, 221, 238, 246, 282, 296, 320, 359, 373, 407, 428, 442, 479, 500, 599, 601, 642, 666, 689, 693, 726, 757, 773, 821, 827, 886, 919, 936, 945, 984, 1021, 1030, 1033, 1108, 1131, 1146, 1169, 1206, 1236, 1240, 1264, 1300, 1304, 1326, 1341, 1356, 1375, 1413, 1421, 1476, 1492, 1501, 1508, 1624, 1651, 1691, 2702, 3055, 3120, 3140, 3148, 3153, 3160, 3176, 3184, 3246
Zero-point energy: 499.2 kJ/mol
Entropy at 298.15 K (vibrations below 60 cm^-1 counted as 60): 555.9 J/(mol K)
Rotational constants (GHz): 0.575, 0.333, 0.283

27
C=C/C=C\c1nnn(C(F)(F)F)c1O[C@@H](C)S C9H10F3N3OS
H 1.265 0.514 -4.113
O 0.190 0.618 0.808
H 3.483 0.524 0.518
C -0.225 -0.925 -2.379
H 0.981 2.156 -3.313
H -1.119 -2.643 -1.578
F -1.683 2.075 2.494
H 1.434 -0.455 -0.450
C -0.896 -1.595 -1.424
F -0.843 0.467 3.637
N -1.874 -0.025 1.678
S 1.666 -1.479 1.692
C -1.419 -1.040 -0.182
C 1.434 -0.084 0.571
C 2.518 0.941 0.793
H -0.395 1.105 -1.603
H 0.121 -1.483 -3.241
H 0.929 -2.356 0.999
H 2.316 1.816 0.178
C -0.923 -0.114 0.708
N -2.912 -0.864 1.414
C 0.050 0.502 -2.385
C -1.848 0.805 2.843
C 0.807 1.090 -3.320
H 2.544 1.245 1.838
F -2.978 0.680 3.500
N -2.624 -1.475 0.317

### C[S@@](=O)C/C(O)=C/c1ccc(F)cc1, C10H11FO2S

Vibrational wavenumbers, cm⁻¹: 31, 43, 71, 93, 117, 190, 224, 230, 250, 304, 321, 344, 388, 412, 423, 428, 495, 522, 577, 639, 662, 688, 720, 729, 741, 803, 817, 836, 859, 866, 894, 926, 958, 958, 986, 992, 1034, 1060, 1118, 1156, 1182, 1200, 1236, 1264, 1271, 1317, 1337, 1342, 1414, 1436, 1441, 1451, 1466, 1472, 1551, 1633, 1655, 1735, 3046, 3052, 3130, 3151, 3163, 3173, 3179, 3211, 3215, 3246, 3457
Zero-point energy: 504.4 kJ/mol
Entropy at 298.15 K (vibrations below 60 cm^-1 counted as 60): 483.0 J/(mol K)
Rotational constants (GHz): 1.886, 0.233, 0.224

25
C[S@@](=O)C/C(O)=C/c1ccc(F)cc1 C10H11FO2S
H 0.783 -0.814 -3.457
C -2.056 2.507 2.293
C 1.695 -0.561 -2.918
H 1.372 -3.232 -0.438
C 0.998 -2.382 -1.011
H 2.586 -0.996 0.102
H 0.125 -2.688 -1.583
F -2.558 3.528 3.008
C -0.194 1.139 1.680
C -1.010 0.398 0.813
S 2.358 -2.049 -2.173
C -2.897 1.800 1.454
H -3.940 2.071 1.382
H 2.452 -0.202 -3.610
H -0.094 2.769 3.090
H -3.011 0.187 0.060
C -0.716 2.194 2.420
C -2.364 0.749 0.721
C 0.705 -1.214 -0.124
O 1.765 -0.711 0.552
C -0.540 -0.718 -0.005
H -1.300 -1.223 -0.586
H 1.497 0.178 -2.144
H 0.849 0.889 1.775
O 3.496 -1.619 -1.300

### C[S@@](=O)C/C(O)=C\c1ccc(F)cc1, C10H11FO2S

Vibrational wavenumbers, cm⁻¹: 25, 44, 64, 104, 113, 179, 201, 235, 277, 308, 336, 345, 380, 406, 423, 440, 475, 521, 578, 582, 645, 688, 700, 725, 736, 800, 833, 835, 851, 870, 891, 911, 959, 963, 980, 994, 1034, 1065, 1110, 1168, 1176, 1204, 1252, 1266, 1291, 1309, 1323, 1332, 1341, 1435, 1442, 1451, 1467, 1476, 1552, 1632, 1657, 1728, 3044, 3061, 3137, 3149, 3163, 3168, 3184, 3187, 3215, 3216, 3509
Zero-point energy: 503.4 kJ/mol
Entropy at 298.15 K (vibrations below 60 cm^-1 counted as 60): 484.1 J/(mol K)
Rotational constants (GHz): 1.379, 0.280, 0.267

25
C[S@@](=O)C/C(O)=C\c1ccc(F)cc1 C10H11FO2S
H -0.583 1.470 0.261
H 2.191 -0.723 -0.979
C -1.443 -2.730 -0.979
O 2.756 1.487 0.041
H 1.470 0.069 2.276
H -0.306 0.130 2.516
C -1.024 -0.077 -1.703
H -3.041 -0.146 -2.480
C 0.648 0.604 2.746
C -2.437 -1.994 -1.598
H 2.762 2.095 0.804
H 0.557 -2.674 -0.224
H 0.790 0.663 3.822
C -2.249 -0.678 -1.973
C 1.491 1.029 -0.143
C -0.002 -0.772 -1.048
C -0.229 -2.111 -0.711
H -0.852 0.939 -2.028
H -1.624 -3.761 -0.713
O 2.007 2.822 2.278
C 0.404 1.913 0.377
S 0.615 2.291 2.144
H 0.421 2.895 -0.099
F -3.618 -2.582 -1.854
C 1.299 -0.160 -0.735

### COC(=O)[C@@]12CCC[C@H]1COCC2, C10H16O3

Vibrational wavenumbers, cm⁻¹: 40, 101, 124, 159, 164, 180, 208, 256, 271, 317, 350, 370, 426, 440, 483, 521, 586, 616, 659, 771, 786, 823, 843, 867, 902, 921, 945, 974, 998, 1019, 1032, 1074, 1081, 1105, 1123, 1153, 1166, 1181, 1185, 1205, 1219, 1225, 1243, 1254, 1269, 1291, 1315, 1325, 1331, 1345, 1363, 1370, 1390, 1397, 1425, 1475, 1484, 1494, 1496, 1501, 1506, 1508, 1516, 1519, 1780, 2972, 3008, 3033, 3047, 3050, 3064, 3064, 3073, 3102, 3107, 3109, 3112, 3114, 3131, 3145, 3178
Zero-point energy: 668.6 kJ/mol
Entropy at 298.15 K (vibrations below 60 cm^-1 counted as 60): 445.8 J/(mol K)
Rotational constants (GHz): 1.019, 0.834, 0.624

29
COC(=O)[C@@]12CCC[C@H]1COCC2 C10H16O3
H 0.445 1.244 -3.494
H -0.390 2.784 -3.146
C -0.513 -0.053 0.187
H 1.231 2.455 -2.472
H 2.158 0.156 1.008
H 1.509 -2.136 -0.321
H -1.708 0.653 1.815
H 0.649 -3.116 0.864
H -0.188 2.513 2.444
C 0.291 0.509 -0.977
H 1.994 -0.864 2.450
H 0.789 2.220 0.999
O 1.375 0.134 -1.351
O 0.911 0.834 2.525
H -0.364 -1.263 1.886
C 0.275 2.023 -2.755
H -2.049 -0.676 -1.271
C 0.581 -2.228 0.237
C -1.043 1.078 1.061
H -1.600 1.816 0.485
C 1.453 -0.232 1.748
H -0.293 -2.242 -1.761
C -0.635 -2.290 -0.728
H -1.199 -3.214 -0.620
C -1.511 -1.059 -0.405
C 0.320 -0.979 1.079
O -0.389 1.485 -1.607
C 0.146 1.743 1.752
H -2.244 -1.297 0.369

### COC(=O)[C@@H]1CCCC[C@H]1C(=O)OC, C10H16O4

Vibrational wavenumbers, cm⁻¹: 25, 49, 78, 96, 109, 130, 156, 158, 178, 213, 250, 257, 324, 327, 336, 349, 383, 452, 500, 535, 703, 705, 767, 776, 816, 861, 870, 912, 919, 941, 976, 1015, 1046, 1068, 1078, 1090, 1124, 1142, 1147, 1186, 1186, 1210, 1216, 1230, 1235, 1247, 1283, 1288, 1311, 1344, 1364, 1372, 1376, 1391, 1396, 1427, 1479, 1481, 1492, 1492, 1496, 1496, 1500, 1508, 1509, 1510, 1787, 1788, 3022, 3023, 3027, 3030, 3064, 3065, 3065, 3075, 3081, 3084, 3094, 3096, 3147, 3147, 3179, 3179
Zero-point energy: 674.9 kJ/mol
Entropy at 298.15 K (vibrations below 60 cm^-1 counted as 60): 498.3 J/(mol K)
Rotational constants (GHz): 0.743, 0.627, 0.377

30
COC(=O)[C@@H]1CCCC[C@H]1C(=O)OC C10H16O4
C -0.202 -2.851 -0.141
H 1.587 -1.856 0.527
C 0.523 -1.880 0.784
C -0.052 -0.465 0.648
C -0.143 -2.377 -1.587
H 0.445 -2.204 1.821
H -0.632 -0.619 -2.754
C -0.576 1.385 -0.935
H -1.773 -0.976 -1.463
C 0.698 0.479 1.552
H 0.233 -3.847 -0.048
H -0.465 3.945 -1.438
H 0.573 0.985 4.721
H 0.898 -2.377 -1.925
H -1.094 -0.474 0.974
H -0.264 3.652 -3.188
O -0.159 1.989 -2.057
H 1.067 0.072 -1.104
O -1.360 1.882 -0.164
H -1.794 3.232 -2.367
H 0.870 2.234 3.479
C 0.022 0.008 -0.798
C -0.713 3.292 -2.270
H -0.689 -3.063 -2.236
O 1.566 1.238 1.196
C -0.711 -0.969 -1.725
O 0.312 0.345 2.829
C 1.008 1.191 3.750
H -1.247 -2.929 0.172
H 2.071 0.960 3.747

### C=C/C=C(/C(=O)C(C)C)N(C)C, C10H17NO

Vibrational wavenumbers, cm⁻¹: 24, 44, 60, 96, 126, 162, 186, 211, 215, 233, 237, 251, 270, 296, 316, 351, 383, 409, 418, 474, 576, 675, 691, 762, 775, 867, 896, 930, 934, 936, 971, 980, 1038, 1041, 1078, 1106, 1119, 1134, 1162, 1180, 1204, 1240, 1260, 1288, 1305, 1316, 1370, 1397, 1413, 1422, 1441, 1452, 1475, 1490, 1493, 1495, 1500, 1508, 1513, 1518, 1529, 1626, 1675, 1722, 2994, 3016, 3035, 3046, 3060, 3079, 3087, 3113, 3118, 3122, 3123, 3127, 3133, 3144, 3182, 3190, 3241
Zero-point energy: 664.4 kJ/mol
Entropy at 298.15 K (vibrations below 60 cm^-1 counted as 60): 497.9 J/(mol K)
Rotational constants (GHz): 1.124, 0.674, 0.502

29
C=C/C=C(/C(=O)C(C)C)N(C)C C10H17NO
H -2.606 2.599 2.003
H 0.948 1.895 -3.673
H 2.170 -0.829 2.099
H -1.503 -0.372 -1.949
C 0.609 -2.462 0.573
N 0.248 -1.250 1.292
O 1.987 -0.297 -0.724
H -0.285 1.752 -1.533
H 2.079 2.018 -2.318
H 1.120 -1.873 3.079
C 1.380 1.359 -2.829
H 0.790 -0.139 2.982
H -1.050 1.707 0.312
H -1.144 0.459 -3.467
C -0.928 0.801 0.890
H -1.708 -0.284 2.589
C -1.754 0.666 2.072
H -3.180 1.512 3.383
C 0.277 0.890 -1.894
H 1.944 0.509 -3.207
H -0.034 -2.574 -0.299
C -2.558 1.644 2.510
C 1.137 -1.004 2.421
H -0.173 -0.930 -2.975
H 1.652 -2.474 0.245
C 0.854 0.146 -0.702
H 0.434 -3.313 1.231
C -0.701 -0.047 -2.610
C -0.008 -0.109 0.498